Conformers (computed, isolated molecules, atoms numbered as in the SMILES, hydrogens last, machine-learned potential, ±0.004 eV):

C=Cc1n[nH]nc1S(C)(=O)=O

| conformer | shape | relative energy (eV) |
| --- | --- | --- |
| 1 | C1-C2-C3-N4 1°; N6-C7-S8-C9 53° | 0.000 |
| 2 | C1-C2-C3-N4 6°; N6-C7-S8-C9 46° | 0.001 |
| 3 | C1-C2-C3-N4 0°; N6-C7-S8-C9 0° | 0.024 |
| 4 | C1-C2-C3-N4 -165°; N6-C7-S8-C9 -112° | 0.062 |

C=Cc1n[nH]nc1SC(C)=O

| conformer | shape | relative energy (eV) |
| --- | --- | --- |
| 1 | C1-C2-C3-N4 1°; N6-C7-S8-C9 -108°; C7-S8-C9-C10 176° | 0.000 |
| 2 | C1-C2-C3-N4 -180°; N6-C7-S8-C9 -105°; C7-S8-C9-C10 177° | 0.017 |
| 3 | C1-C2-C3-N4 -178°; N6-C7-S8-C9 -106°; C7-S8-C9-C10 179° | 0.019 |

C=Cc1nc(Br)c([C@](C)(N2CCC[C@H](NO)C2)C(C)(C)C)[nH]1

| conformer | shape | relative energy (eV) |
| --- | --- | --- |
| 1 | C1-C2-C3-N4 1°; C5-C7-C8-C9 -24°; C7-C8-N10-C11 63°; C13-C14-N15-O16 173°; C14-N15-O16-H37 -123°; C8 on N10 equatorial; N15 on C14 axial | 0.000 |
| 2 | C1-C2-C3-N4 174°; C5-C7-C8-C9 -85°; C7-C8-N10-C11 150°; C13-C14-N15-O16 158°; C14-N15-O16-H37 140°; C8 on N10 equatorial; N15 on C14 axial | 0.044 |
| 3 | C1-C2-C3-N4 0°; C5-C7-C8-C9 -26°; C7-C8-N10-C11 66°; C13-C14-N15-O16 76°; C14-N15-O16-H37 -127°; C8 on N10 equatorial; N15 on C14 axial | 0.072 |
| 4 | C1-C2-C3-N4 -179°; C5-C7-C8-C9 158°; C7-C8-N10-C11 62°; C13-C14-N15-O16 172°; C14-N15-O16-H37 -124°; C8 on N10 equatorial; N15 on C14 axial | 0.080 |
| 5 | C1-C2-C3-N4 -179°; C5-C7-C8-C9 -25°; C7-C8-N10-C11 63°; C13-C14-N15-O16 -173°; C14-N15-O16-H37 -126° | 0.224 |

C=Cc1nc(C#C[C@]23CCCCCC[C@@H]2C3)c[nH]1

| conformer | shape | relative energy (eV) |
| --- | --- | --- |
| 1 | C1-C2-C3-N4 179° | 0.000 |
| 2 | C1-C2-C3-N4 0° | 0.008 |
| 3 | C1-C2-C3-N4 179° | 0.169 |
| 4 | C1-C2-C3-N4 -179° | 0.174 |
| 5 | C1-C2-C3-N4 0° | 0.176 |